## Effects of one substituent (computed, gas phase, 298.15 K, ±0.03 eV)

### Bond dissociation enthalpy

substituent	molecule	product	bond dissociation enthalpy (eV)
vinyl	C=CCC(Br)CO	[CH2]C=C + OC[CH]Br	3.305
cyano	N#CCC(Br)CO	[CH2]C#N + OC[CH]Br	3.589
dimethylamino	CN(C)CC(Br)CO	[CH2]N(C)C + OC[CH]Br	3.653
methoxy	COCC(Br)CO	[CH2]OC + OC[CH]Br	3.803
chloro	OCC(Br)CCl	OC[CH]Br + [CH2]Cl	3.870
methyl	CCC(Br)CO	[CH2]C + OC[CH]Br	3.935
ethyl	CCCC(Br)CO	[CH2]CC + OC[CH]Br	3.951
H	CC(Br)CO	[CH3] + OC[CH]Br	3.972
acetoxy	CC(=O)OCC(Br)CO	[CH2]OC(C)=O + OC[CH]Br	3.976
fluoro	OCC(Br)CF	OC[CH]Br + [CH2]F	3.991
hydroxymethyl	OCCC(Br)CO	[CH2]CO + OC[CH]Br	4.007

### Deprotonation enthalpy

substituent	molecule	product	deprotonation enthalpy (eV)
carboxy	CN(CC(=O)O)C(=O)CCc1ccccc1	CN(CC(=O)O)C(=O)[CH-]Cc1ccccc1	15.129
methylsulfonyl	CN(CS(C)(=O)=O)C(=O)CCc1ccccc1	CN(CS(C)(=O)=O)C(=O)[CH-]Cc1ccccc1	15.397
nitro	CN(C[N+](=O)[O-])C(=O)CCc1ccccc1	CN(C[N+](=O)[O-])C(=O)[CH-]Cc1ccccc1	15.453
chloro	CN(CCl)C(=O)CCc1ccccc1	CN(CCl)C(=O)[CH-]Cc1ccccc1	15.517
cyano	CN(CC#N)C(=O)CCc1ccccc1	CN(CC#N)C(=O)[CH-]Cc1ccccc1	15.549
carbamoyl	CN(CC(N)=O)C(=O)CCc1ccccc1	CN(CC(N)=O)C(=O)[CH-]Cc1ccccc1	15.560
hydroxymethyl	CN(CCO)C(=O)CCc1ccccc1	CN(CCO)C(=O)[CH-]Cc1ccccc1	15.629
acetyl	CC(=O)CN(C)C(=O)CCc1ccccc1	CC(=O)CN(C)C(=O)[CH-]Cc1ccccc1	15.658
acetamido	CC(=O)NCN(C)C(=O)CCc1ccccc1	CC(=O)NCN(C)C(=O)[CH-]Cc1ccccc1	15.665
trifluoromethyl	CN(CC(F)(F)F)C(=O)CCc1ccccc1	CN(CC(F)(F)F)C(=O)[CH-]Cc1ccccc1	15.685
mercapto	CN(CS)C(=O)CCc1ccccc1	CN(CS)C(=O)[CH-]Cc1ccccc1	15.695
acetoxy	CC(=O)OCN(C)C(=O)CCc1ccccc1	CC(=O)OCN(C)C(=O)[CH-]Cc1ccccc1	15.705
hydroxy	CN(CO)C(=O)CCc1ccccc1	CN(CO)C(=O)[CH-]Cc1ccccc1	15.711
formyl	CN(CC=O)C(=O)CCc1ccccc1	CN(CC=O)C(=O)[CH-]Cc1ccccc1	15.736
methylthio	CSCN(C)C(=O)CCc1ccccc1	CSCN(C)C(=O)[CH-]Cc1ccccc1	15.753
fluoro	CN(CF)C(=O)CCc1ccccc1	CN(CF)C(=O)[CH-]Cc1ccccc1	15.766
methoxy	COCN(C)C(=O)CCc1ccccc1	COCN(C)C(=O)[CH-]Cc1ccccc1	15.796
methoxycarbonyl	COC(=O)CN(C)C(=O)CCc1ccccc1	COC(=O)CN(C)C(=O)[CH-]Cc1ccccc1	15.825
ethynyl	C#CCN(C)C(=O)CCc1ccccc1	C#CCN(C)C(=O)[CH-]Cc1ccccc1	15.861
aminomethyl	CN(CCN)C(=O)CCc1ccccc1	CN(CCN)C(=O)[CH-]Cc1ccccc1	15.865
dimethylphosphino	CN(CP(C)C)C(=O)CCc1ccccc1	CN(CP(C)C)C(=O)[CH-]Cc1ccccc1	15.887
amino	CN(CN)C(=O)CCc1ccccc1	CN(CN)C(=O)[CH-]Cc1ccccc1	15.904
dimethylamino	CN(C)CN(C)C(=O)CCc1ccccc1	CN(C)CN(C)C(=O)[CH-]Cc1ccccc1	15.921
vinyl	C=CCN(C)C(=O)CCc1ccccc1	C=CCN(C)C(=O)[CH-]Cc1ccccc1	15.949
tert-butyl	CN(CC(C)(C)C)C(=O)CCc1ccccc1	CN(CC(C)(C)C)C(=O)[CH-]Cc1ccccc1	15.972
ethyl	CCCN(C)C(=O)CCc1ccccc1	CCCN(C)C(=O)[CH-]Cc1ccccc1	16.028
H	CN(C)C(=O)CCc1ccccc1	CN(C)C(=O)[CH-]Cc1ccccc1	16.032
methyl	CCN(C)C(=O)CCc1ccccc1	CCN(C)C(=O)[CH-]Cc1ccccc1	16.034
cyclopropyl	CN(CC1CC1)C(=O)CCc1ccccc1	CN(CC1CC1)C(=O)[CH-]Cc1ccccc1	16.040

### Hydrolysis of the phosphate with O

substituent	molecule	product	reaction enthalpy (eV)
methylsulfinyl	COP(=O)(CS(C)=O)OC	CO + COP(=O)(O)CS(C)=O	-0.060
methoxymethyl	COCCP(=O)(OC)OC	CO + COCCP(=O)(O)OC	0.016
methoxycarbonyl	COC(=O)CP(=O)(OC)OC	CO + COC(=O)CP(=O)(O)OC	0.034
carboxymethyl	COP(=O)(CCC(=O)O)OC	CO + COP(=O)(O)CCC(=O)O	0.042
acetamido	COP(=O)(CNC(C)=O)OC	CO + COP(=O)(O)CNC(C)=O	0.044
acetoxy	COP(=O)(COC(C)=O)OC	CO + COP(=O)(O)COC(C)=O	0.052
mercapto	COP(=O)(CS)OC	CO + COP(=O)(O)CS	0.066
formyl	COP(=O)(CC=O)OC	CO + COP(=O)(O)CC=O	0.078
difluoromethyl	COP(=O)(CC(F)F)OC	CO + COP(=O)(O)CC(F)F	0.083
H	COP(C)(=O)OC	CO + COP(C)(=O)O	0.094
methyl	CCP(=O)(OC)OC	CCP(=O)(O)OC + CO	0.095
ethyl	CCCP(=O)(OC)OC	CCCP(=O)(O)OC + CO	0.097
cyclobutyl	COP(=O)(CC1CCC1)OC	CO + COP(=O)(O)CC1CCC1	0.099
silyl	COP(=O)(C[SiH3])OC	CO + COP(=O)(O)C[SiH3]	0.100
trimethylsilyl	COP(=O)(C[Si](C)(C)C)OC	CO + COP(=O)(O)C[Si](C)(C)C	0.107
chloromethyl	COP(=O)(CCCl)OC	CO + COP(=O)(O)CCCl	0.110
propargyl	C#CCCP(=O)(OC)OC	C#CCCP(=O)(O)OC + CO	0.110
dimethylphosphino	COP(=O)(CP(C)C)OC	CO + COP(=O)(O)CP(C)C	0.117
fluoro	COP(=O)(CF)OC	CO + COP(=O)(O)CF	0.118
fluoromethyl	COP(=O)(CCF)OC	CO + COP(=O)(O)CCF	0.119
ethynyl	C#CCP(=O)(OC)OC	C#CCP(=O)(O)OC + CO	0.123
bromo	COP(=O)(CBr)OC	CO + COP(=O)(O)CBr	0.124
dimethylamino	COP(=O)(CN(C)C)OC	CO + COP(=O)(O)CN(C)C	0.129
phenoxy	COP(=O)(COc1ccccc1)OC	CO + COP(=O)(O)COc1ccccc1	0.139
4-cyanophenyl	COP(=O)(Cc1ccc(C#N)cc1)OC	CO + COP(=O)(O)Cc1ccc(C#N)cc1	0.140
4-chlorophenyl	COP(=O)(Cc1ccc(Cl)cc1)OC	CO + COP(=O)(O)Cc1ccc(Cl)cc1	0.140
phenyl	COP(=O)(Cc1ccccc1)OC	CO + COP(=O)(O)Cc1ccccc1	0.141
propynyl	CC#CCP(=O)(OC)OC	CC#CCP(=O)(O)OC + CO	0.142
2-furyl	COP(=O)(Cc1ccco1)OC	CO + COP(=O)(O)Cc1ccco1	0.142
4-methylphenyl	COP(=O)(Cc1ccc(C)cc1)OC	CO + COP(=O)(O)Cc1ccc(C)cc1	0.142
chloro	COP(=O)(CCl)OC	CO + COP(=O)(O)CCl	0.143
2-thienyl	COP(=O)(Cc1cccs1)OC	CO + COP(=O)(O)Cc1cccs1	0.144
4-aminophenyl	COP(=O)(Cc1ccc(N)cc1)OC	CO + COP(=O)(O)Cc1ccc(N)cc1	0.144
trifluoromethyl	COP(=O)(CC(F)(F)F)OC	CO + COP(=O)(O)CC(F)(F)F	0.147
isopropenyl	C=C(C)CP(=O)(OC)OC	C=C(C)CP(=O)(O)OC + CO	0.148
methylthio	COP(=O)(CSC)OC	CO + COP(=O)(O)CSC	0.148
4-nitrophenyl	COP(=O)(Cc1ccc([N+](=O)[O-])cc1)OC	CO + COP(=O)(O)Cc1ccc([N+](=O)[O-])cc1	0.151
2-hydroxyethyl	COP(=O)(CCCO)OC	CO + COP(=O)(O)CCCO	0.153
cyclopropyl	COP(=O)(CC1CC1)OC	CO + COP(=O)(O)CC1CC1	0.162
hydroxymethyl	COP(=O)(CCO)OC	CO + COP(=O)(O)CCO	0.174